**Enthalpies of isomers of C10H10N2O (computed, gas phase, 298.15 K, ±2 kJ/mol)**

isomer	enthalpy above the lowest of these (kJ/mol)
NCc1c[nH]c2cc(C=O)ccc12	82
Nc1cc(Cc2ccccc2)on1	190
C#CCC(=O)Nc1cccc(N)c1	183
CC(=O)Nc1cc2ccccc2[nH]1	0
C#CCC(=N)OCc1ccncc1	294
CC(=O)NC#CCc1ccncc1	233
C#CC[C@H](N=O)c1ccc(N)cc1	451
COc1ccc(-c2cnc[nH]2)cc1	115